## Bond lengths and angles (calculated, gas phase, atoms numbered as in the SMILES, hydrogens last)

### NC(=O)c1nnn(C(=O)O)n1

{"bond": "N1-C2", "length_angstrom": 1.349}
{"bond": "C2=O3", "length_angstrom": 1.211}
{"bond": "C2-C4", "length_angstrom": 1.495}
{"bond": "C4:N5", "length_angstrom": 1.360}
{"bond": "N5:N6", "length_angstrom": 1.299}
{"bond": "N6:N7", "length_angstrom": 1.329}
{"bond": "N7-C8", "length_angstrom": 1.452}
{"bond": "C8=O9", "length_angstrom": 1.182}
{"bond": "C8-O10", "length_angstrom": 1.320}
{"bond": "N7:N11", "length_angstrom": 1.329}
{"bond": "N11:C4", "length_angstrom": 1.318}

{"angle": "N1-C2-O3", "value_degrees": 125.7}
{"angle": "N1-C2-C4", "value_degrees": 112.7}
{"angle": "O3-C2-C4", "value_degrees": 121.6}
{"angle": "C2-C4-N5", "value_degrees": 123.9}
{"angle": "C2-C4-N11", "value_degrees": 124.1}
{"angle": "N5-C4-N11", "value_degrees": 112.0}
{"angle": "C4-N5-N6", "value_degrees": 106.9}
{"angle": "N5-N6-N7", "value_degrees": 105.4}
{"angle": "N6-N7-C8", "value_degrees": 124.0}
{"angle": "N6-N7-N11", "value_degrees": 114.2}
{"angle": "C8-N7-N11", "value_degrees": 121.8}
{"angle": "N7-C8-O9", "value_degrees": 121.7}
{"angle": "N7-C8-O10", "value_degrees": 111.1}
{"angle": "O9-C8-O10", "value_degrees": 127.2}

### C1C[C@@H]2CCSC[C@H]2CCO1

{"bond": "C1-C2", "length_angstrom": 1.522}
{"bond": "C2-C3", "length_angstrom": 1.533}
{"bond": "C3-C4", "length_angstrom": 1.533}
{"bond": "C4-C5", "length_angstrom": 1.518}
{"bond": "C5-S6", "length_angstrom": 1.802}
{"bond": "S6-C7", "length_angstrom": 1.800}
{"bond": "C7-C8", "length_angstrom": 1.529}
{"bond": "C8-C9", "length_angstrom": 1.532}
{"bond": "C9-C10", "length_angstrom": 1.519}
{"bond": "C10-O11", "length_angstrom": 1.415}
{"bond": "O11-C1", "length_angstrom": 1.413}
{"bond": "C8-C3", "length_angstrom": 1.539}

{"angle": "C2-C1-O11", "value_degrees": 114.9}
{"angle": "C1-C2-C3", "value_degrees": 115.6}
{"angle": "C2-C3-C4", "value_degrees": 107.9}
{"angle": "C2-C3-C8", "value_degrees": 111.0}
{"angle": "C4-C3-C8", "value_degrees": 112.2}
{"angle": "C3-C4-C5", "value_degrees": 115.0}
{"angle": "C4-C5-S6", "value_degrees": 111.7}
{"angle": "C5-S6-C7", "value_degrees": 95.9}
{"angle": "S6-C7-C8", "value_degrees": 114.6}
{"angle": "C7-C8-C9", "value_degrees": 106.6}
{"angle": "C7-C8-C3", "value_degrees": 112.3}
{"angle": "C9-C8-C3", "value_degrees": 114.3}
{"angle": "C8-C9-C10", "value_degrees": 117.6}
{"angle": "C9-C10-O11", "value_degrees": 111.0}

### O=C(S)CC(=O)c1ccncc1

{"bond": "O1=C2", "length_angstrom": 1.203}
{"bond": "C2-S3", "length_angstrom": 1.773}
{"bond": "C2-C4", "length_angstrom": 1.523}
{"bond": "C4-C5", "length_angstrom": 1.518}
{"bond": "C5=O6", "length_angstrom": 1.213}
{"bond": "C5-C7", "length_angstrom": 1.492}
{"bond": "C7:C8", "length_angstrom": 1.392}
{"bond": "C8:C9", "length_angstrom": 1.392}
{"bond": "C9:N10", "length_angstrom": 1.333}
{"bond": "N10:C11", "length_angstrom": 1.338}
{"bond": "C11:C12", "length_angstrom": 1.386}
{"bond": "C12:C7", "length_angstrom": 1.393}

{"angle": "O1-C2-S3", "value_degrees": 120.3}
{"angle": "O1-C2-C4", "value_degrees": 122.7}
{"angle": "S3-C2-C4", "value_degrees": 117.0}
{"angle": "C2-C4-C5", "value_degrees": 111.8}
{"angle": "C4-C5-O6", "value_degrees": 120.3}
{"angle": "C4-C5-C7", "value_degrees": 118.5}
{"angle": "O6-C5-C7", "value_degrees": 121.2}
{"angle": "C5-C7-C8", "value_degrees": 122.6}
{"angle": "C5-C7-C12", "value_degrees": 118.9}
{"angle": "C8-C7-C12", "value_degrees": 118.5}
{"angle": "C7-C8-C9", "value_degrees": 118.3}
{"angle": "C8-C9-N10", "value_degrees": 123.8}
{"angle": "C9-N10-C11", "value_degrees": 117.2}
{"angle": "N10-C11-C12", "value_degrees": 123.7}

### O=C(O)c1cc(NC(=O)[C@@H]2CCO[C@@H]([N+](=O)[O-])O2)cc([N+](=O)[O-])c1

{"bond": "O1=C2", "length_angstrom": 1.204}
{"bond": "C2-O3", "length_angstrom": 1.344}
{"bond": "C2-C4", "length_angstrom": 1.487}
{"bond": "C4:C5", "length_angstrom": 1.389}
{"bond": "C5:C6", "length_angstrom": 1.394}
{"bond": "C6-N7", "length_angstrom": 1.400}
{"bond": "N7-C8", "length_angstrom": 1.359}
{"bond": "C8=O9", "length_angstrom": 1.214}
{"bond": "C8-C10", "length_angstrom": 1.520}
{"bond": "C10-C11", "length_angstrom": 1.516}
{"bond": "C11-C12", "length_angstrom": 1.514}
{"bond": "C12-O13", "length_angstrom": 1.436}
{"bond": "O13-C14", "length_angstrom": 1.356}
{"bond": "C14-N15", "length_angstrom": 1.577}
{"bond": "N15=O16", "length_angstrom": 1.215}
{"bond": "N15-O17", "length_angstrom": 1.218}
{"bond": "C14-O18", "length_angstrom": 1.371}
{"bond": "C6:C19", "length_angstrom": 1.396}
{"bond": "C19:C20", "length_angstrom": 1.386}
{"bond": "C20-N21", "length_angstrom": 1.474}
{"bond": "N21=O22", "length_angstrom": 1.222}
{"bond": "N21-O23", "length_angstrom": 1.220}
{"bond": "C20:C24", "length_angstrom": 1.383}
{"bond": "C24:C4", "length_angstrom": 1.392}
{"bond": "O18-C10", "length_angstrom": 1.435}

{"angle": "O1-C2-O3", "value_degrees": 123.1}
{"angle": "O1-C2-C4", "value_degrees": 124.2}
{"angle": "O3-C2-C4", "value_degrees": 112.6}
{"angle": "C2-C4-C5", "value_degrees": 117.4}
{"angle": "C2-C4-C24", "value_degrees": 121.8}
{"angle": "C5-C4-C24", "value_degrees": 120.7}
{"angle": "C4-C5-C6", "value_degrees": 120.6}
{"angle": "C5-C6-N7", "value_degrees": 117.1}
{"angle": "C5-C6-C19", "value_degrees": 119.8}
{"angle": "N7-C6-C19", "value_degrees": 123.1}
{"angle": "C6-N7-C8", "value_degrees": 127.8}
{"angle": "N7-C8-O9", "value_degrees": 125.9}
{"angle": "N7-C8-C10", "value_degrees": 114.6}
{"angle": "O9-C8-C10", "value_degrees": 119.5}

### O=C(O)c1cc(NC(=O)[C@@H]2CCO[C@H]([N+](=O)[O-])O2)cc([N+](=O)[O-])c1

{"bond": "O1=C2", "length_angstrom": 1.202}
{"bond": "C2-O3", "length_angstrom": 1.347}
{"bond": "C2-C4", "length_angstrom": 1.487}
{"bond": "C4:C5", "length_angstrom": 1.389}
{"bond": "C5:C6", "length_angstrom": 1.397}
{"bond": "C6-N7", "length_angstrom": 1.401}
{"bond": "N7-C8", "length_angstrom": 1.358}
{"bond": "C8=O9", "length_angstrom": 1.215}
{"bond": "C8-C10", "length_angstrom": 1.521}
{"bond": "C10-C11", "length_angstrom": 1.522}
{"bond": "C11-C12", "length_angstrom": 1.515}
{"bond": "C12-O13", "length_angstrom": 1.433}
{"bond": "O13-C14", "length_angstrom": 1.373}
{"bond": "C14-N15", "length_angstrom": 1.513}
{"bond": "N15=O16", "length_angstrom": 1.218}
{"bond": "N15-O17", "length_angstrom": 1.214}
{"bond": "C14-O18", "length_angstrom": 1.378}
{"bond": "C6:C19", "length_angstrom": 1.394}
{"bond": "C19:C20", "length_angstrom": 1.388}
{"bond": "C20-N21", "length_angstrom": 1.474}
{"bond": "N21=O22", "length_angstrom": 1.221}
{"bond": "N21-O23", "length_angstrom": 1.221}
{"bond": "C20:C24", "length_angstrom": 1.380}
{"bond": "C24:C4", "length_angstrom": 1.392}
{"bond": "O18-C10", "length_angstrom": 1.430}

{"angle": "O1-C2-O3", "value_degrees": 123.0}
{"angle": "O1-C2-C4", "value_degrees": 124.4}
{"angle": "O3-C2-C4", "value_degrees": 112.6}
{"angle": "C2-C4-C5", "value_degrees": 121.5}
{"angle": "C2-C4-C24", "value_degrees": 117.8}
{"angle": "C5-C4-C24", "value_degrees": 120.7}
{"angle": "C4-C5-C6", "value_degrees": 120.3}
{"angle": "C5-C6-N7", "value_degrees": 117.0}
{"angle": "C5-C6-C19", "value_degrees": 120.0}
{"angle": "N7-C6-C19", "value_degrees": 123.0}
{"angle": "C6-N7-C8", "value_degrees": 127.7}
{"angle": "N7-C8-O9", "value_degrees": 126.3}
{"angle": "N7-C8-C10", "value_degrees": 114.4}
{"angle": "O9-C8-C10", "value_degrees": 119.3}